# Calculated conformers (gas phase, atoms numbered as in the SMILES, hydrogens last, ±0.1 kcal/mol)

## NCOCCc1ccccc1Cc1nnc(Cl)c2c1CCC2

conformer: shape | energy above the lowest (kcal/mol)
1: H23-N1-C2-O3 -57°; N1-C2-O3-C4 -80°; C2-O3-C4-C5 97°; O3-C4-C5-C6 177°; C4-C5-C6-C7 -93°; hydrogen bond N1-H···N14 2.26 Å | 0.00
2: H23-N1-C2-O3 -63°; N1-C2-O3-C4 -172°; C2-O3-C4-C5 62°; O3-C4-C5-C6 45°; C4-C5-C6-C7 36° | 0.83
3: H23-N1-C2-O3 -60°; N1-C2-O3-C4 -179°; C2-O3-C4-C5 -178°; O3-C4-C5-C6 66°; C4-C5-C6-C7 79° | 1.11
4: H23-N1-C2-O3 -60°; N1-C2-O3-C4 180°; C2-O3-C4-C5 180°; O3-C4-C5-C6 -62°; C4-C5-C6-C7 -17° | 2.28
5: H23-N1-C2-O3 -57°; N1-C2-O3-C4 176°; C2-O3-C4-C5 81°; O3-C4-C5-C6 177°; C4-C5-C6-C7 101° | 2.64

## c1ccc(CSSCc2ccccc2)cc1

1: C3-C4-C5-S6 -75°; C4-C5-S6-S7 -59°; C5-S6-S7-C8 91°; S6-S7-C8-C9 180°; S7-C8-C9-C10 96° | 0.00
2: C3-C4-C5-S6 93°; C4-C5-S6-S7 178°; C5-S6-S7-C8 90°; S6-S7-C8-C9 -57°; S7-C8-C9-C10 103° | 0.00
3: C3-C4-C5-S6 -102°; C4-C5-S6-S7 63°; C5-S6-S7-C8 -90°; S6-S7-C8-C9 -58°; S7-C8-C9-C10 110° | 0.01
4: C3-C4-C5-S6 -65°; C4-C5-S6-S7 -56°; C5-S6-S7-C8 -91°; S6-S7-C8-C9 61°; S7-C8-C9-C10 -102° | 0.01

## CC(=O)C[C@H](CC(N)=O)OC(C)=O

1: C1-C2-C4-C5 102°; C2-C4-C5-C6 60°; C4-C5-C6-C7 63°; C5-C6-C7-N8 -102°; C6-C7-N8-H22 173°; hydrogen bond N8-H···O3 2.11 Å | 0.00
2: C1-C2-C4-C5 -171°; C2-C4-C5-C6 -169°; C4-C5-C6-C7 91°; C5-C6-C7-N8 81°; C6-C7-N8-H22 -169° | 0.24
3: C1-C2-C4-C5 169°; C2-C4-C5-C6 -69°; C4-C5-C6-C7 -71°; C5-C6-C7-N8 -106°; C6-C7-N8-H22 -177° | 0.79
4: C1-C2-C4-C5 -172°; C2-C4-C5-C6 -180°; C4-C5-C6-C7 175°; C5-C6-C7-N8 -20°; C6-C7-N8-H22 177°; hydrogen bond N8-H···O13 1.97 Å | 1.30
5: C1-C2-C4-C5 -177°; C2-C4-C5-C6 -72°; C4-C5-C6-C7 146°; C5-C6-C7-N8 -73°; C6-C7-N8-H22 173°; hydrogen bond N8-H···O3 2.22 Å | 1.46

## C1CCC(C[C@H]2CCC[C@H]3CCCC[C@H]3N2)CC1

1: C3-C4-C5-C6 55°; C4-C5-C6-C7 58°; C5 on C4 equatorial; C9 on C10 axial; N16 on C15 equatorial | 0.00
2: C3-C4-C5-C6 -70°; C4-C5-C6-C7 155°; C5 on C4 equatorial; C9 on C10 axial; N16 on C15 equatorial | 1.22
3: C3-C4-C5-C6 172°; C4-C5-C6-C7 -50°; C5 on C4 equatorial; C9 on C10 axial; N16 on C15 equatorial | 1.55
4: C3-C4-C5-C6 -58°; C4-C5-C6-C7 100°; C5 on C4 equatorial; C9 on C10 axial; N16 on C15 equatorial | 2.83
5: C3-C4-C5-C6 -89°; C4-C5-C6-C7 63°; C5 on C4 equatorial; C9 on C10 axial; N16 on C15 equatorial | 3.37

## C1CCC(C[C@H]2CCC[C@@H]3CCCC[C@H]3N2)CC1

1: C3-C4-C5-C6 -179°; C4-C5-C6-C7 -176°; C5 on C4 axial; C9 on C10 equatorial; N16 on C15 equatorial | 0.00
2: C3-C4-C5-C6 54°; C4-C5-C6-C7 63°; C5 on C4 axial; C9 on C10 equatorial; N16 on C15 equatorial | 1.03
3: C3-C4-C5-C6 97°; C4-C5-C6-C7 -180°; C5 on C4 axial; C9 on C10 equatorial; N16 on C15 equatorial | 1.52
4: C3-C4-C5-C6 165°; C4-C5-C6-C7 -53°; C5 on C4 axial; C9 on C10 equatorial; N16 on C15 equatorial | 1.86
5: C3-C4-C5-C6 -179°; C4-C5-C6-C7 180° | 4.31

## C1CCC(C[C@H]2CCC[C@@H]3CCCC[C@@H]3N2)CC1

1: C3-C4-C5-C6 178°; C4-C5-C6-C7 -177°; C5 on C4 equatorial; C9 on C10 equatorial; N16 on C15 axial | 0.00
2: C3-C4-C5-C6 174°; C4-C5-C6-C7 99°; C5 on C4 equatorial; C9 on C10 equatorial; N16 on C15 axial | 2.23
3: C3-C4-C5-C6 77°; C4-C5-C6-C7 157°; C5 on C4 equatorial; C9 on C10 equatorial; N16 on C15 axial | 3.32
4: C3-C4-C5-C6 176°; C4-C5-C6-C7 -44°; C5 on C4 equatorial; C9 on C10 equatorial; N16 on C15 axial | 3.65
5: C3-C4-C5-C6 -50°; C4-C5-C6-C7 163°; C5 on C4 equatorial; C9 on C10 equatorial; N16 on C15 axial | 3.96